# Vibrations, calculated (isolated molecules, harmonic)

## NC/C=C\CF, C4H8FN

Vibrational wavenumbers, cm⁻¹: 42, 84, 224, 246, 290, 376, 508, 611, 729, 844, 913, 996, 1004, 1015, 1049, 1090, 1153, 1184, 1261, 1280, 1324, 1378, 1413, 1460, 1506, 1524, 1660, 1722, 3020, 3062, 3065, 3126, 3158, 3178, 3509, 3598
Zero-point energy: 75.2 kcal/mol
Entropy at 298.15 K (vibrations below 60 cm^-1 counted as 60): 349.2 J/(mol K)
Rotational constants (GHz): 8.101, 1.561, 1.464

## CC(C)C[C@@H]1CN1, C6H13N

Vibrational wavenumbers, cm⁻¹: 58, 97, 174, 228, 248, 315, 353, 398, 437, 489, 792, 822, 880, 903, 912, 931, 957, 975, 985, 1035, 1083, 1121, 1157, 1169, 1203, 1223, 1258, 1285, 1297, 1315, 1376, 1382, 1407, 1420, 1457, 1476, 1495, 1501, 1511, 1518, 1520, 3012, 3024, 3025, 3035, 3068, 3095, 3101, 3109, 3112, 3128, 3146, 3219, 3523
Zero-point energy: 115.5 kcal/mol
Entropy at 298.15 K (vibrations below 60 cm^-1 counted as 60): 370.2 J/(mol K)
Rotational constants (GHz): 5.443, 1.411, 1.295

## COC(=O)NC(=O)Nc1ccnnc1, C7H8N4O3

Vibrational wavenumbers, cm⁻¹: 38, 52, 91, 100, 103, 143, 182, 208, 241, 262, 342, 384, 388, 450, 529, 556, 604, 673, 721, 740, 759, 763, 766, 798, 877, 899, 930, 988, 998, 1000, 1024, 1068, 1115, 1127, 1190, 1198, 1228, 1268, 1283, 1310, 1335, 1393, 1470, 1485, 1499, 1509, 1526, 1588, 1628, 1643, 1783, 1799, 3075, 3162, 3166, 3192, 3194, 3260, 3476, 3637
Zero-point energy: 103.2 kcal/mol
Entropy at 298.15 K (vibrations below 60 cm^-1 counted as 60): 470.2 J/(mol K)
Rotational constants (GHz): 1.951, 0.315, 0.272

## CS[C@@H]1CCCCN1, C6H13NS

Vibrational wavenumbers, cm⁻¹: 87, 113, 160, 230, 241, 269, 341, 372, 450, 497, 538, 724, 776, 804, 848, 860, 907, 935, 944, 978, 992, 1054, 1074, 1087, 1143, 1153, 1173, 1236, 1269, 1296, 1317, 1334, 1352, 1366, 1373, 1388, 1409, 1473, 1477, 1485, 1490, 1499, 1499, 1512, 2935, 2939, 3023, 3040, 3048, 3053, 3082, 3086, 3092, 3104, 3144, 3153, 3524
Zero-point energy: 118.3 kcal/mol
Entropy at 298.15 K (vibrations below 60 cm^-1 counted as 60): 380.0 J/(mol K)
Rotational constants (GHz): 3.304, 1.091, 0.990

## CC(C)[C@@H]1CCC[C@@H]2[C@@H](C)[C@@]2(S(=O)(=O)c2cncnn2)N1, C14H22N4O2S

Vibrational wavenumbers, cm⁻¹: 24, 35, 54, 74, 77, 134, 138, 152, 171, 178, 194, 216, 219, 233, 243, 244, 266, 279, 299, 315, 349, 355, 374, 378, 400, 429, 457, 475, 482, 512, 534, 554, 582, 625, 635, 644, 714, 779, 788, 790, 812, 850, 873, 884, 911, 926, 935, 943, 958, 979, 1010, 1014, 1031, 1033, 1041, 1074, 1076, 1088, 1104, 1113, 1124, 1129, 1151, 1164, 1173, 1188, 1198, 1210, 1229, 1232, 1235, 1246, 1286, 1316, 1342, 1349, 1355, 1360, 1369, 1375, 1380, 1386, 1391, 1403, 1414, 1421, 1433, 1436, 1480, 1488, 1489, 1495, 1496, 1501, 1504, 1509, 1511, 1519, 1524, 1545, 1591, 2969, 3013, 3023, 3032, 3035, 3038, 3038, 3055, 3073, 3096, 3104, 3108, 3110, 3111, 3119, 3123, 3124, 3127, 3164, 3205, 3214, 3566
Zero-point energy: 226.5 kcal/mol
Entropy at 298.15 K (vibrations below 60 cm^-1 counted as 60): 606.5 J/(mol K)
Rotational constants (GHz): 0.428, 0.252, 0.212

## CC(C)[C@@H]1CCC[C@@H]2[C@@H](C)[C@]2(S(=O)(=O)c2cncnn2)N1, C14H22N4O2S

Vibrational wavenumbers, cm⁻¹: 32, 36, 52, 67, 74, 124, 130, 143, 167, 194, 209, 221, 224, 237, 242, 252, 277, 300, 311, 319, 332, 370, 377, 386, 408, 420, 431, 459, 476, 494, 537, 586, 607, 636, 639, 694, 725, 778, 786, 796, 819, 837, 864, 904, 916, 929, 933, 942, 964, 977, 999, 1011, 1020, 1028, 1054, 1068, 1073, 1081, 1094, 1122, 1124, 1133, 1156, 1168, 1177, 1186, 1197, 1198, 1222, 1234, 1246, 1252, 1289, 1309, 1320, 1325, 1346, 1363, 1370, 1382, 1388, 1394, 1399, 1402, 1409, 1421, 1422, 1434, 1472, 1484, 1489, 1495, 1499, 1506, 1511, 1512, 1514, 1517, 1532, 1546, 1592, 2989, 3024, 3026, 3030, 3032, 3039, 3049, 3062, 3073, 3097, 3099, 3102, 3103, 3104, 3117, 3118, 3139, 3153, 3161, 3201, 3213, 3560
Zero-point energy: 226.7 kcal/mol
Entropy at 298.15 K (vibrations below 60 cm^-1 counted as 60): 606.6 J/(mol K)
Rotational constants (GHz): 0.511, 0.214, 0.187